Geometry (calculated, gas phase, Å, at the energy minimum):

CS[C@H](CC(C)(C)C)C(=O)NCC(C)=O, C11H21NO2S

36
CS[C@H](CC(C)(C)C)C(=O)NCC(C)=O
C 1.38 1.85 0.08
C 0.91 3.04 -2.05
H 0.33 0.35 -1.89
H 0.98 1.38 0.98
H 2.94 -3.11 2.75
H -3.98 -1.03 -0.12
H 0.16 3.39 -2.75
O -1.05 0.15 1.73
H 0.15 -1.78 -0.45
C 0.74 -1.92 1.56
H 1.61 2.40 -2.60
H -2.73 -2.21 0.32
H 1.39 -1.19 2.05
C 0.27 2.27 -0.89
C 2.34 -3.82 2.17
H -3.83 -2.54 -1.03
C -3.28 -1.76 -0.50
H 2.08 1.17 -0.40
H -0.23 4.09 0.15
H -1.54 3.46 -0.85
H 1.94 2.74 0.40
H -2.22 0.93 -0.30
C -0.43 1.05 -1.51
H -1.00 1.39 -2.38
H 1.65 -4.30 2.86
H 1.47 3.90 -1.67
H -1.15 2.68 0.70
H 2.98 -4.57 1.71
O 1.59 -3.43 -0.06
C -1.43 0.27 -0.64
H 0.04 -2.26 2.33
C 1.57 -3.10 1.10
C -0.81 -0.31 0.62
C -0.73 3.17 -0.18
N 0.05 -1.34 0.45
S -2.15 -1.01 -1.69

Rotational constants (GHz): 0.623, 0.343, 0.272

C=C[C@H](C)CCS(C)(=O)=O, C7H14O2S

24
C=C[C@H](C)CCS(C)(=O)=O
C -0.17 -0.05 1.45
H -1.10 1.74 0.69
H -0.97 0.01 -1.21
C -0.08 0.45 2.89
H -2.27 -2.72 0.65
S 1.35 0.14 -1.54
C -0.22 0.77 -0.99
C -1.38 -0.91 1.26
O 2.35 1.12 -1.24
H 0.80 1.08 3.02
H 1.01 1.07 -3.68
H 0.71 -0.66 1.23
H 0.32 -0.58 -3.54
C -1.37 -2.14 0.75
H -0.41 1.66 -1.61
C -0.20 1.14 0.49
H -0.97 1.05 3.14
H 2.08 -0.36 -3.67
H -2.33 -0.48 1.57
H 0.66 1.79 0.68
C 1.16 0.07 -3.29
O 1.51 -1.21 -1.06
H -0.03 -0.38 3.59
H -0.44 -2.60 0.43

Rotational constants (GHz): 1.930, 0.732, 0.637

NC(=O)[C@H]1CCCN[C@H]1C(=O)O, C7H12N2O3

24
NC(=O)[C@H]1CCCN[C@H]1C(=O)O
O -0.39 -1.23 -2.72
H 1.28 -1.39 -0.64
H 2.23 1.33 -2.57
H -1.12 1.28 -0.05
H -1.02 -1.61 0.03
H -1.67 -0.66 2.03
C 1.07 -0.51 1.31
N 2.04 0.51 -2.01
O 1.05 1.85 -0.48
H -1.90 1.08 2.18
C -0.71 -0.65 -0.41
C -1.10 -0.75 -1.88
C -1.29 0.31 1.70
C 0.18 0.46 2.09
N -1.49 0.39 0.25
H 0.30 0.29 3.16
H 1.92 -0.36 -2.50
C 1.30 0.73 -0.90
H -2.64 0.09 -1.30
H 0.49 1.48 1.87
C 0.80 -0.52 -0.20
O -2.32 -0.28 -2.15
H 0.88 -1.53 1.68
H 2.12 -0.29 1.50

Rotational constants (GHz): 1.211, 0.944, 0.667

NC(=O)[C@H]1CCCN[C@@H]1C(=O)O, C7H12N2O3

24
NC(=O)[C@H]1CCCN[C@@H]1C(=O)O
N 2.11 1.40 0.63
H 1.26 1.47 1.18
H 0.85 -0.01 -1.98
C -0.99 -0.58 1.35
C -0.42 0.88 -0.51
C 0.21 -1.48 1.07
N -0.69 0.79 0.92
H -1.23 -0.56 2.41
H 1.47 -2.01 -0.61
C 0.57 -1.44 -0.41
H -1.87 -0.99 0.82
H 2.99 1.66 1.02
C 0.78 0.00 -0.90
O 3.15 0.16 -0.95
H 1.05 -1.14 1.68
H -1.47 1.39 1.15
H -0.02 -2.50 1.38
H -3.47 0.83 -1.47
O -1.60 -0.03 -2.44
C -1.63 0.55 -1.38
C 2.13 0.52 -0.41
H -0.24 -1.88 -0.99
H -0.19 1.92 -0.73
O -2.77 1.03 -0.84

Rotational constants (GHz): 1.429, 0.733, 0.663

ONc1cc(Oc2cnnnc2)c(/N=N/c2nnsn2)cc1F, C10H6FN9O2S

29
ONc1cc(Oc2cnnnc2)c(/N=N/c2nnsn2)cc1F
H -1.95 0.96 -2.00
N -3.15 2.29 2.16
H -1.22 0.54 2.89
N 1.63 -1.97 -5.18
H 2.15 -2.79 1.74
N 4.30 -0.62 0.61
C -2.55 1.57 -0.04
N 0.07 -0.75 -1.24
C -0.59 -0.07 0.94
C -1.38 0.65 1.83
N 1.77 -2.14 -2.74
H 1.66 1.27 0.45
F -3.54 2.37 -0.48
S 2.53 -2.75 -4.02
N 0.74 -1.24 -4.59
C -2.37 1.48 1.34
C 1.64 -0.78 1.14
H -2.97 2.51 4.02
H -4.09 2.43 1.79
C 2.22 0.37 0.66
N -0.06 -0.57 -2.48
N 3.80 -1.75 1.09
C 2.50 -1.84 1.35
O 0.33 -0.94 1.47
C -1.78 0.88 -0.94
N 3.53 0.43 0.40
O -3.27 1.78 3.47
C -0.78 0.03 -0.44
C 0.84 -1.34 -3.23

Rotational constants (GHz): 0.356, 0.152, 0.113

CO/C(CN(C)C)=N/Cc1ccc([N+](=O)[O-])cc1, C12H17N3O3

35
CO/C(CN(C)C)=N/Cc1ccc([N+](=O)[O-])cc1
C 0.26 1.10 -1.98
H -1.99 1.77 -4.19
C -0.06 -0.80 3.00
C -1.43 -0.64 3.17
N 1.52 -0.80 -1.07
H 2.91 -2.03 -2.11
C 2.77 -1.54 -1.14
H -0.55 -1.15 -1.12
C 0.39 -1.70 -1.22
H 1.64 -0.15 1.88
C 0.57 1.75 0.26
C 0.58 -0.02 2.04
N -2.12 -1.46 4.17
C -0.13 0.90 1.28
H 2.78 -2.30 -0.36
H 0.39 -2.21 -2.20
H 1.54 -0.16 -3.10
H -2.32 1.51 -2.45
O -1.45 -2.26 4.82
C 1.50 0.24 -2.08
N -0.17 1.77 -0.99
C -1.60 1.88 -3.18
H 0.47 -1.52 3.60
C -1.51 1.03 1.47
C -2.17 0.26 2.42
H 1.60 1.40 0.15
H -3.23 0.35 2.59
H 3.60 -0.86 -0.98
H 2.38 0.87 -1.93
H -2.06 1.73 0.87
O -0.41 1.09 -3.15
H 0.42 -2.46 -0.44
H 0.61 2.78 0.62
H -1.38 2.92 -2.96
O -3.32 -1.31 4.31

Rotational constants (GHz): 0.718, 0.223, 0.194